**Calculated conformers (gas phase, atoms numbered as in the SMILES, hydrogens last, from a machine-learned potential, ±0.004 eV)**

C=Cc1ccnc(-c2ccc(OC)cc2)n1

conformer: shape, ΔE (eV)
1: C1-C2-C3-C4 180°; N6-C7-C8-C9 0°; C10-C11-O12-C13 1°, 0.000
2: C1-C2-C3-C4 179°; N6-C7-C8-C9 0°; C10-C11-O12-C13 180°, 0.002
3: C1-C2-C3-C4 1°; N6-C7-C8-C9 0°; C10-C11-O12-C13 0°, 0.028
4: C1-C2-C3-C4 1°; N6-C7-C8-C9 -179°; C10-C11-O12-C13 0°, 0.029

C=Cc1ccc2cc(Cl)oc2c1

1: C1-C2-C3-C4 0°, 0.000
2: C1-C2-C3-C4 -180°, 0.003

C#C[C@H](CN)CC=O

1: C2-C3-C4-N5 61°; C3-C4-N5-H13 174°; C2-C3-C6-C7 -165°; C3-C6-C7-O8 5°, 0.000
2: C2-C3-C4-N5 -63°; C3-C4-N5-H13 66°; C2-C3-C6-C7 -72°; C3-C6-C7-O8 -9°, 0.001
3: C2-C3-C4-N5 -60°; C3-C4-N5-H13 74°; C2-C3-C6-C7 60°; C3-C6-C7-O8 142°, 0.012
4: C2-C3-C4-N5 61°; C3-C4-N5-H13 180°; C2-C3-C6-C7 -70°; C3-C6-C7-O8 -10°, 0.029
5: C2-C3-C4-N5 -64°; C3-C4-N5-H13 -68°; C2-C3-C6-C7 -178°; C3-C6-C7-O8 -115°, 0.037

C=C(/C=C\C1CC1)c1ccc(N)cc1

1: C1-C2-C3-C4 -152°; C3-C4-C5-C6 154°; C1-C2-C8-C9 43°; C10-C11-N12-H26 -156°, 0.000
2: C1-C2-C3-C4 -153°; C3-C4-C5-C6 154°; C1-C2-C8-C9 44°; C10-C11-N12-H26 156°, 0.004
3: C1-C2-C3-C4 -46°; C3-C4-C5-C6 -158°; C1-C2-C8-C9 150°; C10-C11-N12-H26 -26°, 0.008
4: C1-C2-C3-C4 59°; C3-C4-C5-C6 42°; C1-C2-C8-C9 161°; C10-C11-N12-H26 -27°, 0.162

C=Cc1ccc(C2CCC2)o1

1: C1-C2-C3-C4 180°; C5-C6-C7-C8 -127°, 0.000
2: C1-C2-C3-C4 -180°; C5-C6-C7-C8 -130°, 0.054
3: C1-C2-C3-C4 -178°; C5-C6-C7-C8 -7°, 0.055
4: C1-C2-C3-C4 -180°; C5-C6-C7-C8 -53°, 0.059
5: C1-C2-C3-C4 -179°; C5-C6-C7-C8 -65°, 0.099

C#C[C@H]1CCC(=O)[C@H](C2CC2)C1

1: C6-C8-C9-C10 87°, 0.000
2: C6-C8-C9-C10 78°, 0.051
3: C6-C8-C9-C10 -175°, 0.076
4: C6-C8-C9-C10 -40°, 0.085